# Computed electron affinities of radicals (isolated molecules, 298.15 K, machine-learned potential, ±0.5 kcal/mol)

| radical | anion | electron affinity (kcal/mol) |
| --- | --- | --- |
| [C]#CC1CCC(Cl)C1 | [C-]#CC1CCC(Cl)C1 | 72.4 |
| [C]#CC1CCC(N)C1 | [C-]#CC1CCC(N)C1 | 68.8 |
| C#CC1CCC([NH])C1 | C#CC1CCC([NH-])C1 | 25.1 |
| [C]#CC1CCC(S(C)(=O)=O)C1 | [C-]#CC1CCC(S(C)(=O)=O)C1 | 80.1 |
| C#CC1CC[C](S(C)(=O)=O)C1 | C#CC1CC[C-](S(C)(=O)=O)C1 | 43.3 |
| C#CC1CCC(S([CH2])(=O)=O)C1 | C#CC1CCC(S([CH2-])(=O)=O)C1 | 54.5 |